Bond strengths, computed (isolated molecules, 298.15 K, ±0.5 kcal/mol):

**C=C(OC(F)(F)F)c1nc(S(=O)(=O)Nc2ccccc2)co1**

bond	radicals formed	bond dissociation enthalpy (kcal/mol)
N-S	C=C(OC(F)(F)F)c1nc([S](=O)=O)co1 + [NH]c1ccccc1	65.8
C-O	C=C([O])c1nc(S(=O)(=O)Nc2ccccc2)co1 + F[C](F)F	78.1
C-S	C=C(OC(F)(F)F)c1n[c]co1 + O=[S](=O)Nc1ccccc1	89.8
N-H	C=C(OC(F)(F)F)c1nc(S(=O)(=O)[N]c2ccccc2)co1 + hydrogen atom ([H])	93.2
C-O	C=[C]c1nc(S(=O)(=O)Nc2ccccc2)co1 + [O]C(F)(F)F	102.6
C-N	C=C(OC(F)(F)F)c1nc(S([NH])(=O)=O)co1 + phenyl radical ([c]1ccccc1)	107.6
C-H	C=C(OC(F)(F)F)c1nc(S(=O)(=O)Nc2c[c]ccc2)co1 + hydrogen atom ([H])	113.0
C-H	C=C(OC(F)(F)F)c1nc(S(=O)(=O)Nc2cc[c]cc2)co1 + hydrogen atom ([H])	113.3
C-H	C=C(OC(F)(F)F)c1nc(S(=O)(=O)Nc2[c]cccc2)co1 + hydrogen atom ([H])	114.3
C-H	[CH]=C(OC(F)(F)F)c1nc(S(=O)(=O)Nc2ccccc2)co1 + hydrogen atom ([H])	115.9
C-C	C=[C]OC(F)(F)F + O=S(=O)(Nc1ccccc1)c1co[c]n1	123.6
C-H	C=C(OC(F)(F)F)c1nc(S(=O)(=O)Nc2ccccc2)[c]o1 + hydrogen atom ([H])	123.9
C-F	C=C(O[C](F)F)c1nc(S(=O)(=O)Nc2ccccc2)co1 + fluorine atom ([F])	127.6

**NC(=O)CCCCCC(=O)O**

bond	radicals formed	bond dissociation enthalpy (kcal/mol)
C-C	[CH2]CCCC(N)=O + [CH2]C(=O)O	86.4
C-C	[CH2]C(N)=O + [CH2]CCCC(=O)O	86.5
C-C	N[C]=O + [CH2]CCCCC(=O)O	87.7
C-C	[CH2]CC(N)=O + [CH2]CCC(=O)O	89.8
C-C	[CH2]CCC(N)=O + [CH2]CC(=O)O	89.8
C-C	[CH2]CCCCC(N)=O + O=[C]O	93.4
C-H	NC(=O)[CH]CCCCC(=O)O + hydrogen atom ([H])	94.2
C-H	NC(=O)CCCC[CH]C(=O)O + hydrogen atom ([H])	94.3
C-H	NC(=O)C[CH]CCCC(=O)O + hydrogen atom ([H])	97.1
C-H	NC(=O)CC[CH]CCC(=O)O + hydrogen atom ([H])	97.2
C-N	amino radical ([NH2]) + O=[C]CCCCCC(=O)O	98.7
C-H	NC(=O)CCC[CH]CC(=O)O + hydrogen atom ([H])	99.3
C-O	NC(=O)CCCCC[C]=O + hydroxyl radical ([OH])	109.0
O-H	NC(=O)CCCCCC([O])=O + hydrogen atom ([H])	109.4
N-H	[NH]C(=O)CCCCCC(=O)O + hydrogen atom ([H])	113.1

**CCC(C)C(=O)NCCN**

bond	radicals formed	bond dissociation enthalpy (kcal/mol)
C-C	[CH2]NC(=O)C(C)CC + [CH2]N	76.9
C-C	ethyl radical ([CH2]C) + C[CH]C(=O)NCCN	81.6
C-C	CC[CH]C(=O)NCCN + methyl radical ([CH3])	84.2
C-C	C[CH]CC + NCCN[C]=O	85.7
C-N	[CH2]CNC(=O)C(C)CC + amino radical ([NH2])	87.0
C-C	methyl radical ([CH3]) + [CH2]C(C)C(=O)NCCN	89.8
C-H	CC[C](C)C(=O)NCCN + hydrogen atom ([H])	91.6
C-H	CCC(C)C(=O)N[CH]CN + hydrogen atom ([H])	92.5
C-H	CCC(C)C(=O)NC[CH]N + hydrogen atom ([H])	92.8
C-N	CCC(C)[C]=O + [NH]CCN	96.8
C-N	CCC(C)C([NH])=O + [CH2]CN	97.5
N-H	CCC(C)C(=O)NCC[NH] + hydrogen atom ([H])	99.0
C-H	C[CH]C(C)C(=O)NCCN + hydrogen atom ([H])	99.0
C-H	[CH2]CC(C)C(=O)NCCN + hydrogen atom ([H])	101.2
C-H	[CH2]C(CC)C(=O)NCCN + hydrogen atom ([H])	101.9
N-H	CCC(C)C(=O)[N]CCN + hydrogen atom ([H])	108.2

**CC(C)C1COC(S)C1**

bond	radicals formed	bond dissociation enthalpy (kcal/mol)
C-S	CC(C)C1C[CH]OC1 + sulfanyl radical ([SH])	71.3
C-C	isopropyl radical (C[CH]C) + SC1C[CH]CO1	86.0
S-H	CC(C)C1COC([S])C1 + hydrogen atom ([H])	87.8
C-C	methyl radical ([CH3]) + C[CH]C1COC(S)C1	88.6
C-H	CC(C)C1CO[C](S)C1 + hydrogen atom ([H])	92.0
C-H	CC(C)C1[CH]OC(S)C1 + hydrogen atom ([H])	94.6
C-H	CC(C)[C]1COC(S)C1 + hydrogen atom ([H])	96.9
C-H	C[C](C)C1COC(S)C1 + hydrogen atom ([H])	97.4
C-H	CC(C)C1[CH]C(S)OC1 + hydrogen atom ([H])	97.5
C-H	[CH2]C(C)C1COC(S)C1 + hydrogen atom ([H])	101.9